## Bond dissociation enthalpies, computed (isolated molecules, 298.15 K, some bonds left out, ±0.02 eV)

### COc1cc(S(C)(=O)=O)no1

| bond | radicals formed | bond dissociation enthalpy (eV) |
| --- | --- | --- |
| C-O | methyl radical ([CH3]) + CS(=O)(=O)c1cc([O])on1 | 2.552 |
| C-S | COc1cc([S](=O)=O)no1 + methyl radical ([CH3]) | 3.294 |
| C-S | COc1c[c]no1 + C[S](=O)=O | 3.534 |
| C-H | [CH2]Oc1cc(S(C)(=O)=O)no1 + hydrogen atom ([H]) | 4.363 |
| C-H | [CH2]S(=O)(=O)c1cc(OC)on1 + hydrogen atom ([H]) | 4.561 |
| C-O | methoxy radical (C[O]) + CS(=O)(=O)c1c[c]on1 | 4.810 |
| C-H | COc1[c]c(S(C)(=O)=O)no1 + hydrogen atom ([H]) | 5.367 |

### COc1cc2ccc(F)cc2o1

| bond | radicals formed | bond dissociation enthalpy (eV) |
| --- | --- | --- |
| C-O | methyl radical ([CH3]) + [O]c1cc2ccc(F)cc2o1 | 1.996 |
| C-H | [CH2]Oc1cc2ccc(F)cc2o1 + hydrogen atom ([H]) | 4.317 |
| C-O | methoxy radical (C[O]) + Fc1ccc2c[c]oc2c1 | 4.802 |
| C-H | COc1cc2[c]cc(F)cc2o1 + hydrogen atom ([H]) | 4.933 |
| C-H | COc1cc2c[c]c(F)cc2o1 + hydrogen atom ([H]) | 5.008 |
| C-H | COc1cc2ccc(F)[c]c2o1 + hydrogen atom ([H]) | 5.105 |
| C-H | COc1[c]c2ccc(F)cc2o1 + hydrogen atom ([H]) | 5.253 |
| C-F | COc1cc2cc[c]cc2o1 + fluorine atom ([F]) | 5.467 |

### CC(=O)OCCC(O)Br

| bond | radicals formed | bond dissociation enthalpy (eV) |
| --- | --- | --- |
| C-Br | CC(=O)OCC[CH]O + bromine atom ([Br]) | 3.002 |
| C-C | [CH2]OC(C)=O + [CH2]C(O)Br | 3.848 |
| C-O | CC([O])=O + [CH2]CC(O)Br | 3.891 |
| C-C | [CH2]COC(C)=O + O[CH]Br | 3.923 |
| C-C | methyl radical ([CH3]) + O=[C]OCCC(O)Br | 4.125 |
| C-H | CC(=O)OCC[C](O)Br + hydrogen atom ([H]) | 4.167 |
| C-O | CC(=O)OCC[CH]Br + hydroxyl radical ([OH]) | 4.233 |
| C-H | CC(=O)O[CH]CC(O)Br + hydrogen atom ([H]) | 4.279 |
| C-H | [CH2]C(=O)OCCC(O)Br + hydrogen atom ([H]) | 4.280 |
| C-H | CC(=O)OC[CH]C(O)Br + hydrogen atom ([H]) | 4.289 |
| C-O | acetyl radical (C[C]=O) + [O]CCC(O)Br | 4.302 |
| O-H | CC(=O)OCCC([O])Br + hydrogen atom ([H]) | 4.603 |

### CC(C)C1(C(=O)C2CCCCC2)CCCOC1

| bond | radicals formed | bond dissociation enthalpy (eV) |
| --- | --- | --- |
| C-C | isopropyl radical (C[CH]C) + O=C([C]1CCCOC1)C1CCCCC1 | 3.082 |
| C-C | CC(C)[C]1CCCOC1 + O=[C]C1CCCCC1 | 3.245 |
| C-C | CC(C)C1([C]=O)CCCOC1 + [CH]1CCCCC1 | 3.300 |
| C-C | methyl radical ([CH3]) + C[CH]C1(C(=O)C2CCCCC2)CCCOC1 | 3.536 |
| C-H | CC(C)C1(C(=O)[C]2CCCCC2)CCCOC1 + hydrogen atom ([H]) | 3.876 |
| C-H | CC(C)C1(C(=O)C2[CH]CCCC2)CCCOC1 + hydrogen atom ([H]) | 4.071 |
| C-H | CC(C)C1(C(=O)C2C[CH]CCC2)CCCOC1 + hydrogen atom ([H]) | 4.122 |
| C-H | CC(C)C1(C(=O)C2CCCCC2)[CH]CCOC1 + hydrogen atom ([H]) | 4.122 |
| C-H | CC(C)C1(C(=O)C2CC[CH]CC2)CCCOC1 + hydrogen atom ([H]) | 4.232 |